**Electron affinities of radicals, calculated (isolated molecules, 298.15 K, ±0.02 eV)**

radical                   anion                      electron affinity (eV)
[NH]c1ccc(C(O)C=CC=O)cc1  [NH-]c1ccc(C(O)C=CC=O)cc1  2.205
Nc1ccc(C([O])C=CC=O)cc1   Nc1ccc(C([O-])C=CC=O)cc1   2.751